Computed reaction energies (isolated molecules, 298.15 K, from a machine-learned potential, ±3 kJ/mol)

reaction: ΔH (kJ/mol) | Gibbs energy of reaction (kJ/mol) | log10 K
CC(O)C(=O)OCC(N)=O + water, O = lactic acid, CC(O)C(=O)O + NC(=O)CO: 6 | 0 | 0.0
CC(O)C(=O)OCC(N)=O + chlorine, ClCl = CC(O)C(=O)OC(Cl)C(N)=O + hydrogen chloride, Cl: -108 | -102 | 17.9